# Reaction thermochemistry, computed (gas phase, 298.15 K, ±3 kJ/mol)

reaction,type,ΔH (kJ/mol),ΔG (kJ/mol)
CCC(C)c1ccc(F)cc1 + ClCl = CCC(C)c1ccc(F)c(Cl)c1 + Cl,chlorination of the aromatic ring,-113.1,-110.5
C=C(CCl)C1CC1 + ClCl = C=C(CCl)C1(Cl)CC1 + Cl,chlorination of a saturated carbon,-120.2,-115.8
CCOC(N)(C(=O)O)C1(Cl)CCCCC1F = CCOC(N)(C(=O)O)C1=C(F)CCCC1 + Cl,loss of hydrogen chloride,62.0,10.4